**Conformers, calculated (gas phase, atoms numbered as in the SMILES, hydrogens last, ±0.1 kcal/mol)**

Cc1ccc(COCOCCO)cc1:

conformer: shape, energy above the lowest (kcal/mol)
1: C4-C5-C6-O7 119°; C5-C6-O7-C8 -84°; C6-O7-C8-O9 72°; O7-C8-O9-C10 70°; C8-O9-C10-C11 179°, 0.00
2: C4-C5-C6-O7 139°; C5-C6-O7-C8 -172°; C6-O7-C8-O9 68°; O7-C8-O9-C10 82°; C8-O9-C10-C11 -75°; hydrogen bond O12-H···O7 1.89 Å, 0.31
3: C4-C5-C6-O7 80°; C5-C6-O7-C8 88°; C6-O7-C8-O9 -80°; O7-C8-O9-C10 -78°; C8-O9-C10-C11 95°, 1.46
4: C4-C5-C6-O7 133°; C5-C6-O7-C8 -68°; C6-O7-C8-O9 176°; O7-C8-O9-C10 -80°; C8-O9-C10-C11 99°; hydrogen bond O12-H···O7 1.87 Å, 1.47
5: C4-C5-C6-O7 55°; C5-C6-O7-C8 66°; C6-O7-C8-O9 65°; O7-C8-O9-C10 70°; C8-O9-C10-C11 90°, 1.59

Cc1ccc(COCOCN)cc1:

1: C4-C5-C6-O7 -126°; C5-C6-O7-C8 87°; C6-O7-C8-O9 -62°; O7-C8-O9-C10 -71°; C8-O9-C10-N11 162°, 0.00
2: C4-C5-C6-O7 55°; C5-C6-O7-C8 67°; C6-O7-C8-O9 67°; O7-C8-O9-C10 71°; C8-O9-C10-N11 -85°, 0.26
3: C4-C5-C6-O7 -47°; C5-C6-O7-C8 -175°; C6-O7-C8-O9 68°; O7-C8-O9-C10 67°; C8-O9-C10-N11 -86°, 0.60
4: C4-C5-C6-O7 60°; C5-C6-O7-C8 66°; C6-O7-C8-O9 65°; O7-C8-O9-C10 66°; C8-O9-C10-N11 170°, 0.62

Cc1ccc(COCOC[S@@](C)=O)cc1:

1: C4-C5-C6-O7 120°; C5-C6-O7-C8 -67°; C6-O7-C8-O9 -72°; O7-C8-O9-C10 -63°; C8-O9-C10-S11 101°, 0.00
2: C4-C5-C6-O7 117°; C5-C6-O7-C8 -90°; C6-O7-C8-O9 61°; O7-C8-O9-C10 65°; C8-O9-C10-S11 94°, 0.05
3: C4-C5-C6-O7 -129°; C5-C6-O7-C8 89°; C6-O7-C8-O9 -67°; O7-C8-O9-C10 -64°; C8-O9-C10-S11 153°, 0.07
4: C4-C5-C6-O7 -58°; C5-C6-O7-C8 -172°; C6-O7-C8-O9 73°; O7-C8-O9-C10 63°; C8-O9-C10-S11 -87°, 0.70
5: C4-C5-C6-O7 111°; C5-C6-O7-C8 -80°; C6-O7-C8-O9 -83°; O7-C8-O9-C10 164°; C8-O9-C10-S11 -99°, 0.82